# Geometry, calculated (gas phase, Å, at the energy minimum)

## COC(=O)CC(=O)O[C@@H](C)Cc1cccs1, C11H14O4S

Rotational constants (GHz): 1.086, 0.196, 0.189

30
COC(=O)CC(=O)O[C@@H](C)Cc1cccs1
C -1.90 3.28 -3.70
O -2.10 1.86 -3.61
C -1.78 1.34 -2.42
O -1.37 1.97 -1.49
C -2.05 -0.15 -2.41
C -1.58 -0.75 -1.11
O -2.31 -1.04 -0.19
O -0.25 -0.89 -1.10
C 0.35 -1.30 0.15
C 1.69 -1.90 -0.19
C 0.44 -0.07 1.05
C 1.01 -0.39 2.40
C 2.21 -0.01 2.92
C 2.45 -0.53 4.22
C 1.42 -1.30 4.67
S 0.16 -1.40 3.51
H -2.52 3.79 -2.98
H -0.86 3.52 -3.52
H -2.19 3.54 -4.71
H -1.53 -0.61 -3.25
H -3.11 -0.32 -2.52
H -0.31 -2.04 0.61
H 2.19 -2.22 0.72
H 1.56 -2.76 -0.85
H 2.31 -1.16 -0.70
H -0.55 0.37 1.15
H 1.08 0.67 0.57
H 2.90 0.63 2.39
H 3.34 -0.33 4.80
H 1.32 -1.81 5.61

## CN1CCN(O)CC1, C5H12N2O

Rotational constants (GHz): 4.726, 1.423, 1.166

20
CN1CCN(O)CC1
C -1.75 0.80 1.56
N -0.58 0.66 0.72
C -0.97 0.47 -0.67
C 0.26 0.34 -1.55
N 1.04 -0.80 -1.09
O 2.24 -0.81 -1.89
C 1.47 -0.58 0.28
C 0.24 -0.45 1.16
H -2.40 -0.09 1.53
H -2.34 1.66 1.24
H -1.45 0.96 2.59
H -1.56 1.33 -0.99
H -1.59 -0.43 -0.78
H 0.86 1.26 -1.49
H -0.03 0.17 -2.58
H 2.20 -1.67 -2.31
H 2.07 -1.43 0.59
H 2.08 0.33 0.36
H 0.54 -0.28 2.19
H -0.33 -1.40 1.13

## C[C@@H](Oc1cn[nH]c1)N(C)C, C7H13N3O

Rotational constants (GHz): 2.515, 0.607, 0.570

24
C[C@@H](Oc1cn[nH]c1)N(C)C
C 1.27 1.10 1.08
C 0.34 -0.03 0.72
O 0.08 -0.00 -0.70
C -0.87 0.86 -1.12
C -1.30 0.97 -2.46
N -2.26 1.88 -2.59
N -2.45 2.34 -1.35
C -1.64 1.77 -0.42
N 0.83 -1.32 1.09
C -0.17 -2.35 0.89
C 2.09 -1.70 0.48
H 2.20 1.03 0.52
H 0.81 2.06 0.84
H 1.50 1.07 2.15
H -0.63 0.10 1.22
H -0.94 0.43 -3.32
H -3.14 3.05 -1.20
H -1.68 2.05 0.62
H -1.10 -2.07 1.38
H -0.39 -2.53 -0.17
H 0.18 -3.28 1.33
H 2.87 -0.98 0.72
H 2.02 -1.79 -0.61
H 2.39 -2.66 0.89

## C#CC[SiH2]Br, C3H5BrSi

Rotational constants (GHz): 14.239, 0.858, 0.822

10
C#CC[SiH2]Br
C -0.93 -0.55 2.16
C -0.75 -0.58 0.97
C -0.45 -0.55 -0.45
Si 0.87 0.75 -0.75
Br 1.33 0.80 -2.92
H -1.11 -0.54 3.21
H -1.34 -0.30 -1.03
H -0.09 -1.51 -0.80
H 0.38 2.08 -0.36
H 2.10 0.40 -0.03